# Bonds broken and formed, calculated (gas phase, 298.15 K, bond dissociation enthalpies in kJ/mol, from a machine-learned potential, ±2 kJ/mol)

COC(=O)CCCS + N → CN + O=C(O)CCCS
Broken: C-O in COC(=O)CCCS 368.7, N-H in N 448.6
Formed: C-N in CN 352.4, O-H in O=C(O)CCCS 460.7
ΔH = 817.3 - 813.1 = 4.2 kJ/mol

NC(=O)CSC[N+](=O)[O-] + Cl → NC(=O)CSC(Cl)[N+](=O)[O-] + [H][H]
Broken: C-H in NC(=O)CSC[N+](=O)[O-] 377.2, Cl-H in Cl 431.1
Formed: C-Cl in NC(=O)CSC(Cl)[N+](=O)[O-] 280.4, H-H in [H][H] 435.4
ΔH = 808.3 - 715.8 = 92.5 kJ/mol

OCc1cnc(O)cn1 + Br → OCBr + Oc1cnccn1
Broken: C-C in OCc1cnc(O)cn1 411.6, Br-H in Br 364.7
Formed: C-Br in OCBr 287.5, C-H in Oc1cnccn1 459.0
ΔH = 776.3 - 746.5 = 29.8 kJ/mol